Bonds broken and formed (computed, isolated molecules, 298.15 K, bond dissociation enthalpies in kcal/mol, machine-learned potential, ±0.5 kcal/mol)

O=[N+]([O-])c1ncccc1S + S (hydrogen sulfide) → O=[N+]([O-])c1nccc(S)c1S + [H][H] (hydrogen)
Broken: C-H in O=[N+]([O-])c1ncccc1S 113.6, S-H in S (hydrogen sulfide) 90.9
Formed: C-S in O=[N+]([O-])c1nccc(S)c1S 89.3, H-H in [H][H] (hydrogen) 104.1
ΔH = 204.5 - 193.4 = 11.1 kcal/mol